Calculated tautomeric equilibria (isolated molecules, 298.15 K, from a machine-learned potential, ±0.02 eV)

tautomer A,tautomer B,ΔH (A to B) (eV),ΔG (A to B) (eV),B at equilibrium (%)
CC(C)C1=C(O)OC(Br)C1,CC(C)C1CC(Br)OC1=O,-1.001,-0.975,>99
CC(C)C1CC(C#N)=C(O)O1,CC(C)C1CC(C#N)C(=O)O1,-0.633,-0.629,>99